## Calculated reaction enthalpies from bond strengths (gas phase, 298.15 K, bond dissociation enthalpies in kcal/mol, machine-learned potential, ±0.6 kcal/mol)

CNC(=O)NCCc1ccccc1 + S (hydrogen sulfide) -> O=C(NCS)NCCc1ccccc1 + [H][H] (hydrogen)
Broken: C-H in CNC(=O)NCCc1ccccc1 93.6, S-H in S (hydrogen sulfide) 90.9
Formed: C-S in O=C(NCS)NCCc1ccccc1 69.0, H-H in [H][H] (hydrogen) 104.1
ΔH = 184.5 - 173.1 = 11.4 kcal/mol

COC(=O)CNC(=O)NCC(N)=O + ClCl (chlorine) -> COC(=O)CNC(=O)NCCl + NC(=O)Cl
Broken: C-C in COC(=O)CNC(=O)NCC(N)=O 83.0, Cl-Cl in ClCl (chlorine) 57.8
Formed: C-Cl in COC(=O)CNC(=O)NCCl 79.6, C-Cl in NC(=O)Cl 84.4
ΔH = 140.8 - 164.0 = -23.2 kcal/mol

COC(=O)CNC(=O)NCC=O + Br (hydrogen bromide) -> COC(=O)CNC(=O)NCBr + C=O (formaldehyde)
Broken: C-C in COC(=O)CNC(=O)NCC=O 77.8, Br-H in Br (hydrogen bromide) 87.2
Formed: C-Br in COC(=O)CNC(=O)NCBr 65.9, C-H in C=O (formaldehyde) 88.1
ΔH = 165.0 - 154.0 = 11.0 kcal/mol

COC(=O)CNC(=O)NCCO + C (methane) -> CCO (ethanol) + CNC(=O)NCC(=O)OC
Broken: C-C in COC(=O)CNC(=O)NCCO 81.5, C-H in C (methane) 104.7
Formed: C-C in CCO (ethanol) 87.0, C-H in CNC(=O)NCC(=O)OC 93.8
ΔH = 186.2 - 180.8 = 5.4 kcal/mol

COC(=O)CNC(=O)NCCl + F (hydrogen fluoride) -> COC(=O)CNC(=O)NCF + Cl (hydrogen chloride)
Broken: C-Cl in COC(=O)CNC(=O)NCCl 79.6, F-H in F (hydrogen fluoride) 136.3
Formed: C-F in COC(=O)CNC(=O)NCF 110.6, Cl-H in Cl (hydrogen chloride) 103.0
ΔH = 215.9 - 213.6 = 2.3 kcal/mol